# Reaction energies, calculated (isolated molecules, 298.15 K, from a machine-learned potential, ±0.03 eV)

| reaction | heat of reaction (eV) | ΔG (eV) |
| --- | --- | --- |
| CC(=O)Oc1cccc(NC(=O)CS(C)(=O)=O)c1 + O[N+](=O)[O-] → CC(=O)Oc1cc(NC(=O)CS(C)(=O)=O)ccc1[N+](=O)[O-] + O | -1.155 | -1.062 |
| CC(=O)Oc1cccc(NC(=O)CS(C)(=O)=O)c1 + C → CC + CS(=O)(=O)CC(=O)Nc1cccc(OC=O)c1 | 0.447 | 0.433 |
| CC(=O)Oc1cccc(NC(=O)CS(C)(=O)=O)c1 + ClCl → CS(=O)(=O)CC(=O)Nc1cccc(OC(=O)CCl)c1 + Cl | -0.976 | -0.933 |
| CC(=O)Oc1cccc(NC(=O)CS(C)(=O)=O)c1 + ClCl → CC(=O)Oc1cccc(NC(=O)C(Cl)S(C)(=O)=O)c1 + Cl | -0.927 | -0.905 |
| CC(=O)Oc1cccc(NC(=O)CS(C)(=O)=O)c1 + O → CC(=O)O + CS(=O)(=O)CC(=O)Nc1cccc(O)c1 | -0.120 | -0.183 |
| CC(=O)Oc1cccc(NC(=O)CS(C)(=O)=O)c1 + ClCl → CC(=O)Oc1ccc(Cl)c(NC(=O)CS(C)(=O)=O)c1 + Cl | -1.232 | -1.206 |
| CC(=O)Oc1cccc(NC(=O)CS(C)(=O)=O)c1 + O[N+](=O)[O-] → CC(=O)Oc1ccc([N+](=O)[O-])c(NC(=O)CS(C)(=O)=O)c1 + O | -1.194 | -1.107 |
| CC(=O)Oc1cccc(NC(=O)CS(C)(=O)=O)c1 + ClCl → CC(=O)Oc1cc(NC(=O)CS(C)(=O)=O)ccc1Cl + Cl | -1.219 | -1.185 |
| CSc1ccc2c(C(=O)O)c[nH]c2c1 + ClCl → CSc1cc(Cl)c2c(C(=O)O)c[nH]c2c1 + Cl | -1.030 | -1.002 |
| CSc1ccc2c(C(=O)O)c[nH]c2c1 + OO → CS(=O)c1ccc2c(C(=O)O)c[nH]c2c1 + O | -2.283 | -2.203 |
| CSc1ccc2c(C(=O)O)c[nH]c2c1 + CO → COC(=O)c1c[nH]c2cc(SC)ccc12 + O | -0.207 | -0.138 |
| CSc1ccc2c(C(=O)O)c[nH]c2c1 + O[N+](=O)[O-] → CSc1cc2[nH]cc(C(=O)O)c2cc1[N+](=O)[O-] + O | -1.129 | -1.054 |
| CSc1ccc2c(C(=O)O)c[nH]c2c1 + O[N+](=O)[O-] → CSc1ccc2c(C(=O)O)c([N+](=O)[O-])[nH]c2c1 + O | -1.034 | -0.929 |
| CSc1ccc2c(C(=O)O)c[nH]c2c1 + C → CSc1ccc2c(C)c[nH]c2c1 + O=CO | 0.535 | 0.425 |
| CSc1ccc2c(C(=O)O)c[nH]c2c1 + ClCl → CSc1ccc2c(C(=O)O)c(Cl)[nH]c2c1 + Cl | -1.095 | -1.071 |
| CSc1ccc2c(C(=O)O)c[nH]c2c1 → CSc1ccc2cc[nH]c2c1 + O=C=O | -0.062 | -0.530 |
| COCCCCS(C)(=O)=O + C → CCCCS(C)(=O)=O + COC | 0.260 | 0.175 |
| COCCCCS(C)(=O)=O + ClCl → COCCCCS(=O)(=O)CCl + Cl | -1.004 | -0.944 |
| COCCCCS(C)(=O)=O + C → CCCCOC + CS(C)(=O)=O | 0.164 | 0.081 |
| COCCCCS(C)(=O)=O + ClCl → COCCCC(Cl)S(C)(=O)=O + Cl | -1.128 | -1.107 |
| COC(CCC(=O)O)=NCB(O)O + C → CCCC(=O)O + COC=NCB(O)O | 0.312 | 0.179 |
| COC(CCC(=O)O)=NCB(O)O + ClCl → COC(CCC(=O)O)=NC(Cl)B(O)O + Cl | -1.263 | -1.238 |
| COC(CCC(=O)O)=NCB(O)O + CO → COC(=O)CCC(=NCB(O)O)OC + O | -0.177 | -0.118 |
| COC(CCC(=O)O)=NCB(O)O + C → CCCC(=NCB(O)O)OC + O=CO | 0.428 | 0.319 |
| COC(CCC(=O)O)=NCB(O)O + ClCl → O=C(O)CCC(=NCB(O)O)OCCl + Cl | -1.097 | -1.076 |
| COC(CCC(=O)O)=NCB(O)O + CN → CNC(=O)CCC(=NCB(O)O)OC + O | -0.287 | -0.263 |
| COC(CCC(=O)O)=NCB(O)O + [H][H] → COC(CCC(=O)O)NCB(O)O | -0.477 | -0.043 |
| COC(CCC(=O)O)=NCB(O)O → CCC(=NCB(O)O)OC + O=C=O | -0.274 | -0.762 |
| C#CCOC(=O)CCc1ccccc1 + ClCl → C#CC(Cl)OC(=O)CCc1ccccc1 + Cl | -1.156 | -1.117 |
| C#CCOC(=O)CCc1ccccc1 + [H][H] → C=CCOC(=O)CCc1ccccc1 | -1.869 | -1.478 |
| C#CCOC(=O)CCc1ccccc1 + O → C#CCO + O=C(O)CCc1ccccc1 | 0.140 | 0.060 |
| C#CCOC(=O)CCc1ccccc1 + C → C#C + CCOC(=O)CCc1ccccc1 | 0.092 | 0.098 |
| C#CCOC(=O)CCc1ccccc1 + O[N+](=O)[O-] → C#CCOC(=O)CCc1cccc([N+](=O)[O-])c1 + O | -1.383 | -1.284 |
| C#CCOC(=O)CCc1ccccc1 + ClCl → C#CCOC(=O)CCc1ccc(Cl)cc1 + Cl | -1.281 | -1.255 |
| C#CCOC(=O)CCc1ccccc1 + ClCl → C#CCOC(=O)CCc1ccccc1Cl + Cl | -1.316 | -1.276 |
| C#CCOC(=O)CCc1ccccc1 + C → C#CCOC(=O)CC + Cc1ccccc1 | 0.125 | -0.042 |
| CC(C)c1cc(C(C)(C)C)no1 + O[N+](=O)[O-] → CC(C)c1onc(C(C)(C)C)c1[N+](=O)[O-] + O | -1.059 | -0.964 |
| CC(C)c1cc(C(C)(C)C)no1 + ClCl → CC(C)c1cc(C(C)(C)CCl)no1 + Cl | -1.212 | -1.179 |
| CC(C)c1cc(C(C)(C)C)no1 + ClCl → CC(CCl)c1cc(C(C)(C)C)no1 + Cl | -1.181 | -1.151 |
| CC(C)c1cc(C(C)(C)C)no1 + C → CC + CC(C)c1cc(C(C)C)on1 | 0.208 | 0.143 |
| CC(C)c1cc(C(C)(C)C)no1 + ClCl → CC(C)c1onc(C(C)(C)C)c1Cl + Cl | -1.122 | -1.092 |